**Proton affinities of C=CC1NCOC1(S)OC(C=O)NC(=O)COC(F)(F)F, computed (gas phase, 298.15 K, from a machine-learned potential, ±0.7 kcal/mol)**

ion formed: atom; proton affinity (kcal/mol)
C=CC1[NH2+]COC1(S)OC(C=O)NC(=O)COC(F)(F)F: N; 222.8
C=CC1NCOC1(S)OC(C=O)NC(=[OH+])COC(F)(F)F: O; 205.0